## Conformers (calculated, gas phase, atoms numbered as in the SMILES, hydrogens last, machine-learned potential, ±0.4 kJ/mol)

### CC(C)[C@H](C)CCC(=O)O

conformer: shape | energy above the lowest (kJ/mol)
1: C1-C2-C4-C5 71°; C2-C4-C6-C7 -160°; C4-C6-C7-C8 72°; C6-C7-C8-O9 16°; C7-C8-O10-H26 -178° | 0.0
2: C1-C2-C4-C5 -66°; C2-C4-C6-C7 -166°; C4-C6-C7-C8 69°; C6-C7-C8-O9 16°; C7-C8-O10-H26 -178° | 0.2
3: C1-C2-C4-C5 65°; C2-C4-C6-C7 -54°; C4-C6-C7-C8 -64°; C6-C7-C8-O9 -22°; C7-C8-O10-H26 177° | 0.3
4: C1-C2-C4-C5 -60°; C2-C4-C6-C7 -56°; C4-C6-C7-C8 -173°; C6-C7-C8-O9 -5°; C7-C8-O10-H26 179° | 0.9
5: C1-C2-C4-C5 57°; C2-C4-C6-C7 -173°; C4-C6-C7-C8 55°; C6-C7-C8-O9 -118°; C7-C8-O10-H26 -180° | 1.4

### CC(C)[C@H](C)CCC(F)(F)F

1: C1-C2-C4-C5 -60°; C2-C4-C6-C7 -57°; C4-C6-C7-C8 -173°; C6-C7-C8-F9 60° | 0.0
2: C1-C2-C4-C5 -66°; C2-C4-C6-C7 -167°; C4-C6-C7-C8 175°; C6-C7-C8-F9 60° | 0.4
3: C1-C2-C4-C5 178°; C2-C4-C6-C7 60°; C4-C6-C7-C8 179°; C6-C7-C8-F9 180° | 0.6
4: C1-C2-C4-C5 -62°; C2-C4-C6-C7 -53°; C4-C6-C7-C8 -64°; C6-C7-C8-F9 -171° | 3.2
5: C1-C2-C4-C5 56°; C2-C4-C6-C7 -176°; C4-C6-C7-C8 64°; C6-C7-C8-F9 169° | 4.1

### CC(C)[C@H](C)CCC(N)=O

1: C1-C2-C4-C5 -59°; C2-C4-C6-C7 -53°; C4-C6-C7-C8 -62°; C6-C7-C8-N9 146°; C7-C8-N9-H26 7° | 0.0
2: C1-C2-C4-C5 -166°; C2-C4-C6-C7 -164°; C4-C6-C7-C8 67°; C6-C7-C8-N9 -147°; C7-C8-N9-H26 -6° | 0.2
3: C1-C2-C4-C5 -65°; C2-C4-C6-C7 -162°; C4-C6-C7-C8 67°; C6-C7-C8-N9 -147°; C7-C8-N9-H26 -7° | 0.2
4: C1-C2-C4-C5 -178°; C2-C4-C6-C7 -179°; C4-C6-C7-C8 54°; C6-C7-C8-N9 67°; C7-C8-N9-H26 176° | 4.4
5: C1-C2-C4-C5 -57°; C2-C4-C6-C7 -178°; C4-C6-C7-C8 171°; C6-C7-C8-N9 -178°; C7-C8-N9-H26 7° | 4.8